**Geometry and vibrations, calculated (isolated molecules, Å, at the energy minimum)**

CC(=O)[C@@]1(S)[C@@H](C(C)(C)C)N[C@@H](B(O)O)C[C@@H]1O, C11H22BNO4S

40
C11H22BNO4S
H 3.0658 -1.3318 -0.6260
H -0.5842 0.7746 2.6732
H 0.1475 -1.0980 -2.4125
H 1.7284 1.8081 2.8223
C 1.1689 0.7486 -2.1112
C -2.4869 -1.3714 0.7508
C 0.9699 1.6391 0.8263
H 0.9442 1.8061 -1.9714
C 1.9101 2.2398 1.8380
H -1.4797 -2.2072 2.9665
H 0.3227 0.8219 -4.7114
H 0.1355 -1.6002 -0.1916
H 2.8394 0.8958 -0.7545
O -2.4227 0.2734 -3.2785
H -0.3623 -2.8276 1.7570
C 1.1560 0.1735 0.3998
H -2.2228 0.1831 2.8954
H 2.9478 2.0241 1.5803
C 1.9831 0.2352 -0.9366
S 2.2522 -0.6463 1.6319
H -2.3116 -2.2222 0.0909
H 0.1648 -1.5923 2.9101
H -1.8497 1.2246 1.5217
C -0.1825 -0.6065 0.1435
B -1.0813 0.3606 -3.4460
C -1.1681 -0.8448 1.3332
H 1.7456 3.3122 1.8690
H -1.0969 0.9482 -0.7653
O 2.4461 -1.0483 -1.3055
H -2.5865 -0.0349 -2.3790
H -3.1300 -1.6992 1.5684
H -3.0142 -0.6113 0.1818
C -0.6656 -1.9277 2.2970
O 0.1252 2.3288 0.2932
O -0.6311 0.7691 -4.6650
C -0.1255 -0.0488 -2.2414
C -1.4682 0.4154 2.1426
H 1.9134 -1.8948 1.2934
N -0.8947 -0.0205 -0.9910
H 1.7980 0.6513 -2.9995

Harmonic vibrations (cm^-1): 16, 51, 56, 66, 102, 120, 148, 181, 185, 189, 215, 236, 247, 264, 268, 272, 282, 302, 329, 341, 346, 356, 379, 396, 400, 418, 447, 456, 491, 506, 523, 538, 549, 559, 594, 639, 662, 696, 736, 775, 852, 859, 883, 892, 906, 945, 949, 956, 958, 961, 974, 997, 1013, 1042, 1049, 1058, 1069, 1077, 1097, 1121, 1147, 1158, 1198, 1220, 1227, 1250, 1263, 1276, 1285, 1323, 1349, 1367, 1380, 1394, 1396, 1401, 1404, 1412, 1422, 1434, 1459, 1469, 1476, 1482, 1486, 1487, 1494, 1512, 1514, 1528, 1530, 1746, 2705, 2990, 3001, 3014, 3026, 3028, 3035, 3039, 3043, 3093, 3096, 3099, 3105, 3114, 3120, 3139, 3148, 3164, 3493, 3760, 3784, 3898
Zero-point energy: 887.5 kJ/mol
Entropy at 298.15 K (vibrations below 60 cm^-1 counted as 60): 593.0 J/(mol K)
Rotational constants (GHz): 0.508, 0.316, 0.261

CC(=O)[C@@]1(S)[C@H](O)C[C@@H](B(O)O)N[C@@H]1C(C)(C)C, C11H22BNO4S

40
C11H22BNO4S
C -2.3637 -1.5159 0.6001
H 2.7104 -0.6711 2.8563
C -0.6091 2.2397 -0.6309
O 1.0357 3.1155 -2.3582
B 0.0051 2.2615 -2.0965
O 2.2802 1.7924 1.7303
H 0.0617 -2.6585 1.1445
O 2.4262 -1.0690 -0.1350
O -0.5857 1.4577 -3.0309
H -0.8476 -3.6059 -0.0196
H -0.2203 1.5097 -3.9150
H -1.4014 2.9982 -0.6336
H -0.6690 -1.7230 -2.3950
C 2.3778 -1.4776 2.2014
H 1.9770 1.3586 -0.2029
H 0.9323 3.5099 0.2115
H -0.1667 2.8016 1.4002
H 1.5934 -2.0234 2.7231
C -0.3123 -0.1529 -0.2135
S -0.1309 0.1308 2.5846
H -2.9258 -2.4239 0.3756
H -2.1841 -0.8776 -2.0918
H -2.1148 -1.5279 1.6584
C 1.8698 -0.8738 0.9232
H 3.2111 -2.1352 1.9733
H -1.2258 0.7405 2.1042
N -1.2498 0.9689 -0.2536
H -3.0143 -0.6634 0.4138
H 1.7587 1.8557 2.5395
C 0.6842 0.1093 0.9494
H 0.6322 -2.7890 -0.5297
H -1.9739 0.7563 -0.9265
C -1.5383 -1.6821 -1.7380
H 1.3430 3.1345 -3.2658
H -2.0904 -2.6167 -1.8416
C 0.3752 2.6106 0.4710
C 1.3678 1.4892 0.6941
C -1.1067 -1.4939 -0.2764
C -0.2506 -2.7007 0.1007
H 0.3396 -0.1593 -1.1006

Harmonic vibrations (cm^-1): 41, 48, 56, 90, 105, 116, 143, 161, 178, 199, 206, 222, 231, 240, 262, 280, 304, 309, 343, 353, 361, 377, 391, 402, 407, 414, 434, 446, 464, 486, 490, 533, 534, 557, 581, 598, 633, 676, 700, 766, 799, 830, 840, 880, 931, 944, 948, 952, 959, 964, 969, 994, 1020, 1029, 1046, 1056, 1067, 1073, 1101, 1119, 1155, 1166, 1211, 1224, 1242, 1253, 1256, 1276, 1291, 1315, 1335, 1354, 1378, 1389, 1392, 1400, 1402, 1406, 1412, 1436, 1445, 1472, 1476, 1482, 1486, 1488, 1490, 1501, 1512, 1521, 1533, 1757, 2659, 2954, 3000, 3028, 3034, 3040, 3043, 3047, 3064, 3102, 3103, 3108, 3110, 3112, 3123, 3132, 3139, 3162, 3541, 3749, 3862, 3867
Zero-point energy: 885.8 kJ/mol
Entropy at 298.15 K (vibrations below 60 cm^-1 counted as 60): 593.2 J/(mol K)
Rotational constants (GHz): 0.466, 0.379, 0.290

CC(=O)[C@@]1(S)[C@H](O)C[C@H](B(O)O)N[C@@H]1C(C)(C)C, C11H22BNO4S

40
C11H22BNO4S
C 0.9975 1.5582 1.7881
S 2.5886 0.0905 0.2058
C -0.2043 0.3392 -0.1928
H 1.1281 2.9018 -0.3743
H 2.4016 -0.9088 2.4963
H -0.1661 2.9931 2.8275
H 2.1780 -0.8481 -0.6599
B -0.9163 -3.3666 -0.7577
H -0.5621 3.0645 0.1395
H 0.0996 -2.9095 1.9302
H -1.6106 -4.0579 -2.4334
C -1.6419 1.4946 -1.8523
H -1.1358 0.4876 0.3828
H -0.2330 -4.6466 0.5490
H 1.7868 1.2543 -2.1175
C -0.6469 -2.0484 0.0753
O 1.5306 -0.9149 2.9156
O -1.4707 -3.2176 -1.9915
C 0.4017 -2.1825 1.1718
H -0.0721 3.5815 -1.4668
H -0.7964 -0.9713 -1.6491
C -0.2161 1.4478 -1.2847
C 0.0930 2.8238 -0.7000
H -1.9387 0.5547 -2.3202
H 0.5982 0.2124 -2.8981
H 0.5877 1.9478 -3.2093
C 0.7523 1.1891 -2.4423
C -0.2078 1.9280 2.6190
O 2.0325 2.1714 1.9053
H -1.6030 -1.7843 0.5715
H -0.3655 -0.5989 2.3565
C 0.9139 0.3147 0.8917
H -1.7077 2.2700 -2.6156
H -1.1536 1.6722 2.1480
H -2.3674 1.7278 -1.0711
C 0.5839 -0.8491 1.8745
N -0.2215 -0.9757 -0.8190
O -0.6583 -4.6265 -0.3086
H 1.3567 -2.5064 0.7517
H -0.1349 1.3880 3.5640

Harmonic vibrations (cm^-1): 35, 46, 55, 96, 105, 122, 145, 165, 182, 189, 209, 212, 228, 239, 254, 271, 285, 304, 312, 350, 354, 378, 391, 410, 419, 434, 442, 475, 491, 515, 526, 533, 545, 572, 587, 600, 616, 665, 682, 771, 782, 826, 861, 888, 916, 942, 955, 960, 965, 1000, 1006, 1020, 1029, 1037, 1046, 1065, 1074, 1094, 1108, 1146, 1153, 1179, 1195, 1229, 1232, 1252, 1270, 1273, 1290, 1314, 1343, 1363, 1371, 1386, 1402, 1404, 1407, 1417, 1432, 1435, 1440, 1482, 1483, 1487, 1489, 1490, 1492, 1502, 1514, 1524, 1534, 1765, 2676, 2859, 2900, 3024, 3028, 3032, 3038, 3040, 3050, 3081, 3097, 3098, 3106, 3112, 3129, 3135, 3146, 3161, 3563, 3720, 3854, 3884
Zero-point energy: 886.5 kJ/mol
Entropy at 298.15 K (vibrations below 60 cm^-1 counted as 60): 593.0 J/(mol K)
Rotational constants (GHz): 0.505, 0.320, 0.245

CC(=O)[C@@]1(S)C[C@@]2(/C=N/O)NC[C@@H]3C[C@H](Cl)CC[C@]32O[C@H]1Br, C14H20BrClN2O3S

42
C14H20BrClN2O3S
H -2.6110 -0.6125 2.6188
C -1.4287 -0.6487 0.7996
C 0.0081 0.2047 -1.3745
C -0.6573 0.4080 0.0054
H -2.4948 2.0776 -2.2713
Cl -2.9398 2.1754 3.4510
C -1.7351 1.4667 -0.3152
O 2.8789 2.2134 -2.3894
H 3.5452 1.9563 -3.0314
H -1.0790 2.7411 1.3199
C 1.0827 1.2819 -1.5317
C 1.5499 -1.3441 -0.1420
H -0.1702 -1.9157 -1.3213
H 3.2094 -0.5220 -1.6072
N 2.0616 1.0757 -2.3145
H 2.4014 0.3848 0.8983
H -3.6995 1.2033 1.4833
Br 1.4844 -0.8620 2.7935
C -2.6931 1.3907 1.8570
H -0.8202 -1.4882 1.1181
O 0.4466 0.8069 0.8413
C 0.6220 -1.1709 -1.3930
H -0.8615 2.6562 -1.9864
C 1.2791 -2.7597 0.4801
C 1.4594 -0.1493 0.9188
H 0.9893 2.2404 -1.0335
O 0.2092 -3.2950 0.3161
H -2.6379 0.8518 -0.3928
H -1.0999 0.2638 2.7149
H 2.8048 -4.2192 0.4710
H -1.7257 -0.1166 -2.4098
N -0.9914 0.5856 -2.3818
H 1.1946 -1.3536 -2.2982
H -2.2411 -1.0586 0.1973
C 2.3866 -3.5080 1.1842
S 3.3133 -1.4648 -0.6618
H 3.1820 -2.8721 1.5564
C -1.5481 1.8348 -1.7954
H 1.9404 -4.0626 2.0046
C -1.9542 0.0632 2.0715
C -1.9999 2.3522 0.8864
H -2.6608 3.1891 0.6636

Harmonic vibrations (cm^-1): 36, 49, 64, 90, 95, 111, 120, 146, 160, 173, 189, 192, 222, 224, 240, 252, 268, 271, 303, 319, 337, 358, 371, 379, 406, 408, 418, 432, 452, 457, 474, 524, 531, 557, 568, 610, 624, 634, 651, 664, 719, 771, 788, 803, 843, 859, 866, 868, 921, 937, 954, 966, 976, 980, 984, 988, 1005, 1025, 1046, 1053, 1067, 1072, 1093, 1096, 1111, 1134, 1142, 1174, 1181, 1191, 1199, 1214, 1239, 1249, 1275, 1278, 1297, 1304, 1312, 1321, 1324, 1352, 1354, 1368, 1375, 1389, 1395, 1399, 1420, 1447, 1470, 1474, 1490, 1492, 1503, 1505, 1510, 1532, 1697, 1763, 2675, 2993, 3056, 3060, 3064, 3068, 3071, 3074, 3085, 3119, 3128, 3132, 3137, 3139, 3147, 3156, 3169, 3176, 3472, 3834
Zero-point energy: 883.4 kJ/mol
Entropy at 298.15 K (vibrations below 60 cm^-1 counted as 60): 626.9 J/(mol K)
Rotational constants (GHz): 0.260, 0.191, 0.138

CC(=O)[C@@]1(S)C[C@@]2(/C=N\O)NC[C@@H]3C[C@H](Cl)CC[C@@]32O[C@@H]1Br, C14H20BrClN2O3S

42
C14H20BrClN2O3S
O 2.0449 1.9832 1.7159
H -3.2501 2.3101 0.1175
Br 0.4133 -1.0378 3.2975
C 1.3009 -1.9308 0.6754
H -0.1562 1.4063 2.1118
C 0.0129 -3.9474 -0.4087
H 2.2378 -0.1073 1.2026
H -0.8639 2.3142 -1.7756
H -2.4914 -0.0178 -0.6439
C -2.3009 2.7075 -0.2427
H 1.4853 2.1858 -1.4428
C -0.8145 -0.3875 -1.9808
H 3.2911 -3.1720 0.6401
C 0.8307 0.3717 -0.3763
S 2.5027 -2.8788 1.6837
H 1.2188 -0.7388 -2.0771
H 0.1028 -4.6069 -1.2659
C -1.5408 0.4353 -0.9302
C -1.7845 1.8695 -1.3924
H -0.3975 3.2777 0.5182
H -2.5041 1.8627 -2.2110
H 2.6933 -0.6956 -0.3898
H -1.8255 0.9327 1.8694
H 0.1486 -4.5113 0.5125
Cl -2.6698 4.3681 -0.8129
H -0.9836 -3.5039 -0.3929
C 0.0202 -1.7403 1.4736
H -0.4637 -2.6799 1.7122
H -1.1340 -0.1329 -2.9918
N 2.0584 2.4976 0.4114
C -0.9464 1.3496 1.3722
C 1.8558 -0.5672 0.2966
C 1.0464 -2.8598 -0.5292
O -0.8951 -0.9955 0.7763
N 0.5828 -0.0146 -1.7789
C 1.4657 1.7614 -0.4463
O 1.7163 -2.7352 -1.5320
H -1.0017 -1.4550 -1.8249
C -0.5926 0.3440 0.2743
H 2.5506 2.6439 2.1954
H -1.6787 3.3363 1.7125
C -1.2842 2.7582 0.8772

Harmonic vibrations (cm^-1): 40, 52, 74, 82, 105, 119, 127, 141, 160, 177, 182, 196, 204, 215, 224, 230, 252, 264, 280, 293, 302, 350, 360, 363, 389, 402, 420, 438, 448, 485, 489, 541, 549, 554, 565, 575, 603, 643, 676, 707, 738, 774, 783, 822, 850, 878, 889, 901, 909, 920, 929, 930, 939, 956, 975, 1008, 1017, 1034, 1043, 1058, 1085, 1102, 1119, 1136, 1139, 1146, 1166, 1168, 1188, 1196, 1217, 1233, 1244, 1254, 1278, 1288, 1295, 1313, 1322, 1334, 1343, 1359, 1365, 1373, 1378, 1384, 1388, 1391, 1396, 1402, 1470, 1480, 1489, 1490, 1496, 1499, 1512, 1533, 1691, 1753, 2686, 3006, 3045, 3047, 3051, 3067, 3068, 3070, 3073, 3074, 3104, 3123, 3124, 3154, 3155, 3166, 3166, 3174, 3573, 3834
Zero-point energy: 884.1 kJ/mol
Entropy at 298.15 K (vibrations below 60 cm^-1 counted as 60): 629.3 J/(mol K)
Rotational constants (GHz): 0.333, 0.156, 0.136

CC(=O)[C@@]1(S)CCN[C@@H](C(N)=O)[C@H]1OC(=O)c1cnc(N)c(N)c1, C14H19N5O4S

43
C14H19N5O4S
O -0.4937 0.4990 -3.3192
C -2.3286 -1.2716 1.2025
H -0.8242 2.5876 -0.2395
H -2.6500 3.3749 1.0214
O -1.9075 -1.1237 2.3269
H -3.5879 -2.9436 0.8489
H 5.9891 -0.8919 2.1923
C -0.8299 1.4957 -2.7075
N -0.4018 2.7427 -2.9951
H -3.4642 1.1764 1.9310
H -1.8801 -3.3377 1.1130
H -3.7325 2.5775 -0.1093
O 0.0771 -1.9738 -0.7344
C 0.4576 -0.9215 -0.2862
H 4.7934 -3.2838 0.0505
H 5.5923 0.7345 2.4043
N 3.3990 0.6920 1.3955
C -2.6549 -0.0367 0.3406
C -2.6532 1.2301 1.2029
O -0.3163 0.1869 -0.2201
H 2.4801 -2.6337 -0.3525
H -1.6615 -0.7350 -1.4885
H -1.7235 1.2311 1.7715
N 5.5499 -0.0722 1.8028
H -2.4080 -2.6796 -0.4461
C 4.0201 -1.5181 0.6459
C -2.7559 2.5071 0.3720
C 2.1819 0.4940 0.8771
H 1.4801 1.3084 0.9804
C 4.2853 -0.2889 1.2945
N 5.0379 -2.4845 0.6147
N -1.7400 2.5896 -0.6793
H -4.0766 -1.1980 -1.2085
S -4.3458 -0.2189 -0.3365
C -1.8190 1.4223 -1.5479
C 2.7551 -1.7126 0.1442
H -0.7630 3.5187 -2.4701
C -2.5626 -2.6462 0.6291
C 1.8069 -0.6885 0.2604
H -2.8162 1.4113 -1.9954
C -1.6305 0.1071 -0.8015
H 0.2026 2.8762 -3.7840
H 5.9190 -2.1022 0.2991

Harmonic vibrations (cm^-1): 15, 19, 41, 44, 56, 68, 100, 103, 110, 135, 160, 174, 184, 199, 209, 232, 242, 260, 266, 273, 281, 315, 319, 336, 345, 350, 367, 397, 431, 440, 445, 486, 500, 532, 533, 546, 564, 571, 573, 608, 623, 644, 674, 680, 705, 747, 760, 780, 785, 812, 838, 852, 857, 883, 903, 934, 939, 941, 956, 964, 986, 1005, 1023, 1043, 1064, 1089, 1091, 1110, 1119, 1139, 1146, 1177, 1191, 1218, 1246, 1262, 1284, 1293, 1306, 1325, 1327, 1333, 1349, 1371, 1379, 1388, 1392, 1397, 1408, 1470, 1470, 1478, 1486, 1498, 1505, 1526, 1599, 1624, 1633, 1657, 1678, 1760, 1764, 1779, 2701, 3052, 3056, 3056, 3057, 3100, 3112, 3126, 3138, 3167, 3192, 3206, 3477, 3520, 3549, 3588, 3625, 3664, 3736
Zero-point energy: 894.9 kJ/mol
Entropy at 298.15 K (vibrations below 60 cm^-1 counted as 60): 674.2 J/(mol K)
Rotational constants (GHz): 0.363, 0.141, 0.125